# Tautomers, computed (gas phase, 298.15 K, ±1.5 kJ/mol)

{"tautomer_a": "O=C(OCO)C(O)Cc1ccccc1", "tautomer_b": "OCOC(O)C(O)=Cc1ccccc1", "delta_h_a_to_b_kj_per_mol": 96, "delta_g_a_to_b_kj_per_mol": 95}
{"tautomer_a": "O=C(OCO)C(O)Cc1ccccc1", "tautomer_b": "OCOC(O)=C(O)Cc1ccccc1", "delta_h_a_to_b_kj_per_mol": 110, "delta_g_a_to_b_kj_per_mol": 108}
{"tautomer_a": "O=C(OCO)C(O)Cc1ccccc1", "tautomer_b": "O=C(Cc1ccccc1)C(O)OCO", "delta_h_a_to_b_kj_per_mol": 69, "delta_g_a_to_b_kj_per_mol": 67}
{"tautomer_a": "O=C(OCO)C(O)Cl", "tautomer_b": "O=C(Cl)C(O)OCO", "delta_h_a_to_b_kj_per_mol": 43, "delta_g_a_to_b_kj_per_mol": 40}
{"tautomer_a": "O=C(OCO)C(O)Cl", "tautomer_b": "OCOC(O)=C(O)Cl", "delta_h_a_to_b_kj_per_mol": 124, "delta_g_a_to_b_kj_per_mol": 124}
{"tautomer_a": "O=C(OCO)C(O)F", "tautomer_b": "OCOC(O)=C(O)F", "delta_h_a_to_b_kj_per_mol": 138, "delta_g_a_to_b_kj_per_mol": 137}
{"tautomer_a": "O=C(OCO)C(O)F", "tautomer_b": "O=C(F)C(O)OCO", "delta_h_a_to_b_kj_per_mol": 28, "delta_g_a_to_b_kj_per_mol": 26}